Calculated vibrations (isolated molecules, harmonic)

CCCC(=O)/C=C(/O)F, C6H9FO2

Vibrational wavenumbers, cm⁻¹: 54, 85, 110, 111, 171, 218, 252, 322, 369, 391, 426, 559, 621, 671, 680, 751, 817, 838, 890, 936, 978, 1069, 1116, 1134, 1198, 1220, 1259, 1269, 1333, 1343, 1417, 1421, 1454, 1463, 1498, 1509, 1516, 1723, 1731, 3032, 3034, 3061, 3067, 3092, 3115, 3118, 3199, 3841
Zero-point energy: 90.7 kcal/mol
Entropy at 298.15 K (vibrations below 60 cm^-1 counted as 60): 411.8 J/(mol K)
Rotational constants (GHz): 2.949, 0.839, 0.661

CCCC(=O)/C=C(\O)F, C6H9FO2

Vibrational wavenumbers, cm⁻¹: 19, 84, 148, 164, 198, 233, 304, 338, 406, 448, 576, 602, 684, 720, 771, 811, 886, 903, 961, 994, 1038, 1071, 1100, 1106, 1161, 1251, 1286, 1310, 1346, 1380, 1413, 1420, 1463, 1492, 1505, 1508, 1516, 1650, 1713, 2747, 3030, 3038, 3057, 3077, 3098, 3118, 3124, 3257
Zero-point energy: 90.8 kcal/mol
Entropy at 298.15 K (vibrations below 60 cm^-1 counted as 60): 396.6 J/(mol K)
Rotational constants (GHz): 4.050, 0.765, 0.719

CCCC(=O)/C=C(/O)OC(C)=O, C8H12O4

Vibrational wavenumbers, cm⁻¹: 34, 44, 74, 102, 113, 130, 152, 170, 194, 227, 299, 302, 335, 371, 407, 436, 537, 555, 568, 598, 679, 699, 803, 818, 855, 886, 907, 949, 972, 1023, 1068, 1069, 1094, 1100, 1155, 1183, 1224, 1250, 1297, 1322, 1377, 1396, 1406, 1416, 1443, 1459, 1478, 1488, 1489, 1507, 1517, 1674, 1756, 1868, 3022, 3036, 3051, 3064, 3070, 3094, 3113, 3126, 3152, 3186, 3219, 3825
Zero-point energy: 121.8 kcal/mol
Entropy at 298.15 K (vibrations below 60 cm^-1 counted as 60): 483.6 J/(mol K)
Rotational constants (GHz): 1.442, 0.574, 0.473

CCCC(=O)/C=C(/O)OC(F)(F)F, C7H9F3O3

Vibrational wavenumbers, cm⁻¹: 26, 33, 59, 88, 108, 115, 174, 180, 206, 252, 301, 362, 365, 394, 428, 450, 556, 563, 583, 611, 660, 688, 751, 762, 832, 842, 879, 893, 940, 1035, 1069, 1115, 1134, 1195, 1210, 1238, 1254, 1259, 1264, 1304, 1332, 1342, 1415, 1421, 1444, 1458, 1498, 1509, 1516, 1721, 1727, 3032, 3034, 3060, 3069, 3092, 3115, 3118, 3188, 3832
Zero-point energy: 101.6 kcal/mol
Entropy at 298.15 K (vibrations below 60 cm^-1 counted as 60): 487.1 J/(mol K)
Rotational constants (GHz): 1.114, 0.497, 0.370

CCCC(=O)/C=C(\O)OC(F)(F)F, C7H9F3O3

Vibrational wavenumbers, cm⁻¹: 19, 27, 76, 95, 112, 147, 183, 197, 228, 271, 321, 363, 379, 436, 438, 551, 580, 621, 624, 692, 721, 763, 769, 810, 872, 889, 914, 972, 1023, 1071, 1072, 1098, 1108, 1163, 1222, 1253, 1265, 1286, 1286, 1305, 1343, 1381, 1413, 1420, 1460, 1491, 1508, 1511, 1517, 1656, 1710, 2560, 3029, 3038, 3055, 3073, 3096, 3116, 3127, 3254
Zero-point energy: 101.5 kcal/mol
Entropy at 298.15 K (vibrations below 60 cm^-1 counted as 60): 474.2 J/(mol K)
Rotational constants (GHz): 2.468, 0.300, 0.293

CCCC(=O)/C=C(/O)[Si](C)(C)C, C9H18O2Si

Vibrational wavenumbers, cm⁻¹: 27, 36, 69, 81, 107, 111, 122, 161, 173, 198, 212, 220, 224, 228, 237, 262, 302, 359, 383, 441, 463, 534, 573, 589, 658, 675, 687, 691, 715, 754, 791, 804, 855, 868, 871, 872, 891, 907, 955, 1064, 1074, 1097, 1149, 1231, 1248, 1249, 1284, 1285, 1293, 1306, 1373, 1389, 1416, 1428, 1454, 1458, 1462, 1470, 1470, 1482, 1488, 1490, 1507, 1516, 1621, 1720, 3012, 3022, 3032, 3032, 3036, 3051, 3064, 3090, 3093, 3098, 3105, 3106, 3113, 3124, 3154, 3154, 3169, 3817
Zero-point energy: 159.2 kcal/mol
Entropy at 298.15 K (vibrations below 60 cm^-1 counted as 60): 539.1 J/(mol K)
Rotational constants (GHz): 1.363, 0.445, 0.396